Calculated reaction enthalpies from bond strengths (isolated molecules, 298.15 K, bond dissociation enthalpies in kJ/mol, machine-learned potential, ±2 kJ/mol)

CSCS(=O)(=O)NCCl + CCl -> C + CSCS(=O)(=O)NC(Cl)Cl; broken H-C in CSCS(=O)(=O)NCCl 405.5, C-Cl in CCl 349.7; formed H-C in C 438.0, C-Cl in CSCS(=O)(=O)NC(Cl)Cl 318.5; ΔH 755.2 - 756.5 = -1.3 kJ/mol

CSCS(=O)(=O)NCF + ClCl -> CSC(Cl)S(=O)(=O)NCF + Cl; broken C-H in CSCS(=O)(=O)NCF 395.1, Cl-Cl in ClCl 242.0; formed C-Cl in CSC(Cl)S(=O)(=O)NCF 292.0, H-Cl in Cl 431.1; ΔH 637.1 - 723.1 = -86.0 kJ/mol

N#CCNS(=O)(=O)CC(F)(F)F + CCl -> CC#N + O=S(=O)(CC(F)(F)F)NCCl; broken C-C in N#CCNS(=O)(=O)CC(F)(F)F 466.2, C-Cl in CCl 349.7; formed C-C in CC#N 511.7, C-Cl in O=S(=O)(CC(F)(F)F)NCCl 338.0; ΔH 815.9 - 849.7 = -33.8 kJ/mol

N#CCNS(=O)(=O)CCO + F -> OCF + CS(=O)(=O)NCC#N; broken C-C in N#CCNS(=O)(=O)CCO 377.3, F-H in F 570.3; formed C-F in OCF 487.8, C-H in CS(=O)(=O)NCC#N 434.8; ΔH 947.6 - 922.6 = 25.0 kJ/mol

N#CCNS(=O)(=O)CCc1ccccc1 + C -> CCc1ccccc1 + CS(=O)(=O)NCC#N; broken C-C in N#CCNS(=O)(=O)CCc1ccccc1 350.7, C-H in C 438.0; formed C-C in CCc1ccccc1 324.2, C-H in CS(=O)(=O)NCC#N 434.8; ΔH 788.7 - 759.0 = 29.7 kJ/mol